# Geometry and vibrations of 2-methoxycarbonylfuran (COC(=O)c1ccco1), C6H6O3 (computed, gas phase, Å, at the energy minimum)

Frequencies (harmonic, cm-1): 72, 118, 152, 158, 228, 323, 401, 492, 606, 627, 769, 776, 811, 857, 900, 902, 931, 1019, 1032, 1106, 1160, 1186, 1203, 1230, 1268, 1349, 1427, 1478, 1497, 1508, 1525, 1629, 1778, 3067, 3149, 3184, 3264, 3279, 3292
Zero-point energy: 71.1 kcal/mol
Entropy at 298.15 K (vibrations below 60 cm^-1 counted as 60): 372.2 J/(mol K)
Rotational constants (GHz): 4.610, 1.096, 0.890

15
COC(=O)c1ccco1
C -0.1897 2.4280 -1.7926
O 0.2883 1.2553 -1.1240
C -0.5844 0.7286 -0.2594
O -1.6828 1.1764 -0.0370
C -0.0637 -0.4695 0.4029
C -0.6523 -1.2758 1.3271
C 0.3001 -2.2931 1.6236
C 1.3874 -2.0203 0.8559
O 1.1866 -0.9137 0.1044
H -0.4239 3.2047 -1.0696
H 0.6194 2.7374 -2.4432
H -1.0821 2.1960 -2.3675
H -1.6390 -1.1416 1.7318
H 0.1953 -3.1126 2.3113
H 2.3409 -2.5000 0.7361